Conformers of CS(=O)(=O)CC(=O)CCO (computed, isolated molecules, atoms numbered as in the SMILES, hydrogens last, from a machine-learned potential, ±0.004 eV)

| conformer | shape | ΔE (eV) |
| --- | --- | --- |
| 1 | C1-S2-C5-C6 -58°; S2-C5-C6-O7 104°; C5-C6-C8-C9 127°; C6-C8-C9-O10 -58°; C8-C9-O10-H20 -47°; hydrogen bond O10-H···O4 2.09 Å | 0.000 |
| 2 | C1-S2-C5-C6 -69°; S2-C5-C6-O7 85°; C5-C6-C8-C9 174°; C6-C8-C9-O10 64°; C8-C9-O10-H20 -68°; hydrogen bond O10-H···O7 2.21 Å | 0.002 |
| 3 | C1-S2-C5-C6 -67°; S2-C5-C6-O7 85°; C5-C6-C8-C9 -177°; C6-C8-C9-O10 -63°; C8-C9-O10-H20 68°; hydrogen bond O10-H···O7 2.20 Å | 0.038 |
| 4 | C1-S2-C5-C6 -62°; S2-C5-C6-O7 105°; C5-C6-C8-C9 -45°; C6-C8-C9-O10 64°; C8-C9-O10-H20 40°; hydrogen bond O10-H···O3 2.12 Å | 0.073 |
| 5 | C1-S2-C5-C6 69°; S2-C5-C6-O7 -91°; C5-C6-C8-C9 95°; C6-C8-C9-O10 -60°; C8-C9-O10-H20 179° | 0.088 |